Conformers of CC#C/C=C/C=C\C=C\c1ccc(C#N)cc1, calculated (isolated molecules, atoms numbered as in the SMILES, hydrogens last, ±0.004 eV):

conformer	shape	energy above the lowest (eV)
1	C4-C5-C6-C7 180°; C6-C7-C8-C9 180°; C8-C9-C10-C11 -5°	0.000
2	C4-C5-C6-C7 40°; C6-C7-C8-C9 -174°; C8-C9-C10-C11 177°	0.140
3	C4-C5-C6-C7 -39°; C6-C7-C8-C9 174°; C8-C9-C10-C11 0°	0.140
4	C4-C5-C6-C7 -174°; C6-C7-C8-C9 37°; C8-C9-C10-C11 -166°	0.146
5	C4-C5-C6-C7 174°; C6-C7-C8-C9 -38°; C8-C9-C10-C11 165°	0.146